Interaction energies (computed, isolated molecules, molecules kept rigid in the shapes that they have in contact, zero with the same shapes far apart, ±0.1 kcal/mol):

CN(C)C1CC1 and CNC(C)=O (N-methylacetamide), C···C:

distance (Å): energy (kcal/mol)
3.21: -1.6
3.41: -3.3
3.61: -3.7
3.81: -3.5
4.01: -3.0
4.31: -2.3
4.61: -1.7
5.11: -1.0
5.61: -0.6
6.61: -0.2
7.61: -0.1
9.61: 0.0

O=CC(=O)Br and CBr (bromomethane), C···Br:

2.82: -2.8
3.02: -4.9
3.22: -5.3
3.42: -5.0
3.62: -4.4
3.92: -3.4
4.22: -2.6
4.72: -1.5
5.22: -0.9
6.22: -0.4
7.22: -0.2
9.22: -0.1

CC(=O)OC=O and NC=O (formamide), C···O:

2.44: -5.0
2.64: -8.4
2.84: -9.2
3.04: -8.7
3.24: -7.7
3.54: -6.0
3.84: -4.6
4.34: -2.8
4.84: -1.7
5.84: -0.7
6.84: -0.3
8.84: -0.1

CC(=O)[O-] (acetate) and c1ccncc1 (pyridine), O···H:

1.69: -10.0
1.89: -14.8
2.09: -15.9
2.29: -15.3
2.49: -14.0
2.79: -11.9
3.09: -10.0
3.59: -7.5
4.09: -5.8
5.09: -3.7
6.09: -2.5
8.09: -1.5